## Effects of one substituent (computed, isolated molecules, 298.15 K, ±2 kJ/mol)

### Addition of bromine to the C=C bond with BrBr

| substituent | molecule | product | reaction enthalpy (kJ/mol) |
| --- | --- | --- | --- |
| nitro | C=CC(O)[N+](=O)[O-] | O=[N+]([O-])C(O)C(Br)CBr | -114.2 |
| difluoromethyl | C=CC(O)C(F)F | OC(C(F)F)C(Br)CBr | -115.1 |
| phenoxy | C=CC(O)Oc1ccccc1 | OC(Oc1ccccc1)C(Br)CBr | -127.4 |
| H | C=CCO | OCC(Br)CBr | -130.6 |
| trimethylsilyl | C=CC(O)[Si](C)(C)C | C[Si](C)(C)C(O)C(Br)CBr | -117.5 |
| benzyl | C=CC(O)Cc1ccccc1 | OC(Cc1ccccc1)C(Br)CBr | -121.9 |
| 2-hydroxyethyl | C=CC(O)CCO | OCCC(O)C(Br)CBr | -121.5 |
| carbamoyl | C=CC(O)C(N)=O | NC(=O)C(O)C(Br)CBr | -124.9 |
| ethyl | C=CC(O)CC | CCC(O)C(Br)CBr | -129.1 |
| methoxymethyl | C=CC(O)COC | COCC(O)C(Br)CBr | -121.8 |
| 4-methoxyphenyl | C=CC(O)c1ccc(OC)cc1 | COc1ccc(C(O)C(Br)CBr)cc1 | -128.4 |
| methyl | C=CC(C)O | CC(O)C(Br)CBr | -129.2 |

### Bond dissociation enthalpy

| substituent | molecule | product | bond dissociation enthalpy (kJ/mol) |
| --- | --- | --- | --- |
| trifluoromethyl | NCC=C=CC(F)(F)F | NC[C]=C=CC(F)(F)F + [H] | 374.2 |
| cyclobutyl | NCC=C=CC1CCC1 | NC[C]=C=CC1CCC1 + [H] | 369.5 |
| methyl | CC=C=CCN | CC=C=[C]CN + [H] | 371.1 |
| 4-methylphenyl | Cc1ccc(C=C=CCN)cc1 | Cc1ccc(C=C=[C]CN)cc1 + [H] | 346.7 |
| 2-oxopropyl | CC(=O)CC=C=CCN | CC(=O)CC=C=[C]CN + [H] | 371.1 |
| chloromethyl | NCC=C=CCCl | NC[C]=C=CCCl + [H] | 371.8 |
| H | C=C=CCN | C=C=[C]CN + [H] | 373.2 |
| phenoxy | NCC=C=COc1ccccc1 | NC[C]=C=COc1ccccc1 + [H] | 362.9 |

### Deprotonation enthalpy

| substituent | molecule | product | deprotonation enthalpy (kJ/mol) |
| --- | --- | --- | --- |
| hydroxy | C=CCC(O)CO | C=CCC(O)C[O-] | 1516.1 |
| methyl | C=CCC(C)CO | C=CCC(C)C[O-] | 1561.0 |
| trifluoromethoxy | C=CCC(CO)OC(F)(F)F | C=CCC(C[O-])OC(F)(F)F | 1515.9 |
| hydroxymethyl | C=CCC(CO)CO | C=CCC(C[O-])CO | 1500.3 |
| bromo | C=CCC(Br)CO | C=CCC(Br)C[O-] | 1519.7 |
| H | C=CCCCO | C=CCCC[O-] | 1565.6 |
| 2-thienyl | C=CCC(CO)c1cccs1 | C=CCC(C[O-])c1cccs1 | 1525.7 |